## Reaction energies (computed, gas phase, 298.15 K, machine-learned potential, ±3 kJ/mol)

reaction	type	reaction enthalpy (kJ/mol)	Gibbs energy of reaction (kJ/mol)	log10 K
CC(=O)OOC(=O)CB(O)O + chlorine, ClCl = O=C(CCl)OOC(=O)CB(O)O + hydrogen chloride, Cl	chlorination of a saturated carbon	-74.5	-70.9	12.4
CC(=O)OOC(=O)CB(O)O + chlorine, ClCl = CC(=O)OOC(=O)C(Cl)B(O)O + hydrogen chloride, Cl	chlorination of a saturated carbon	-84.4	-81.5	14.3
CC(=O)OOC(=O)CB(O)O + methane, C = CC(=O)OOC=O + CCB(O)O	exchange of groups with methane	75.6	62.0	-10.9
CC(=O)OOC(=O)CB(O)O + hydrogen, [H][H] = acetic acid, CC(=O)O + O=C(O)CB(O)O	reduction of the peroxide with hydrogen	-326.4	-344.3	60.3
CC(=O)OOC(=O)CB(O)O + methane, C = ethane, CC + O=COOC(=O)CB(O)O	exchange of groups with methane	61.7	60.4	-10.6
CC(=O)OOC(=O)CC#N + hydrogen, [H][H] = acetic acid, CC(=O)O + N#CCC(=O)O	reduction of the peroxide with hydrogen	-338.0	-353.9	62.0
CC(=O)OOC(=O)CC#N + methane, C = ethane, CC + N#CCC(=O)OOC=O	exchange of groups with methane	47.8	46.8	-8.2
CC(=O)OOC(=O)CC#N + methane, C = hydrogen cyanide, C#N + CCC(=O)OOC(C)=O	exchange of groups with methane	12.1	9.8	-1.7
CC(=O)OOC(=O)CC#N + water, O = CC(=O)OOC(=O)CC(N)=O	addition of water to the C≡N bond	-100.2	-49.8	8.7
CC(=O)OOC(=O)CC#N + chlorine, ClCl = N#CCC(=O)OOC(=O)CCl + hydrogen chloride, Cl	chlorination of a saturated carbon	-87.5	-83.3	14.6
CC(=O)OOC(=O)CC#N + chlorine, ClCl = CC(=O)OOC(=O)C(Cl)C#N + hydrogen chloride, Cl	chlorination of a saturated carbon	-75.5	-73.2	12.8